Geometry and vibrations of C[C@@H](CC(F)(F)F)[C@@H]1C[C@@H](F)[C@H](N)C[C@@H]1N(C)N, C11H21F4N3, computed (isolated molecules, Å, at the energy minimum)

Frequencies (harmonic, cm-1): 28, 38, 72, 82, 100, 105, 124, 161, 171, 220, 239, 249, 262, 265, 286, 293, 331, 342, 346, 369, 373, 381, 400, 424, 463, 490, 504, 534, 540, 548, 569, 629, 654, 688, 804, 836, 854, 870, 882, 893, 917, 940, 961, 986, 1011, 1039, 1044, 1069, 1078, 1086, 1096, 1116, 1124, 1137, 1148, 1166, 1172, 1186, 1199, 1226, 1241, 1267, 1275, 1281, 1284, 1299, 1314, 1330, 1335, 1342, 1357, 1370, 1377, 1390, 1401, 1409, 1415, 1423, 1424, 1452, 1454, 1482, 1497, 1500, 1507, 1516, 1522, 1534, 1656, 1662, 2880, 2934, 2962, 3041, 3046, 3049, 3056, 3062, 3065, 3074, 3094, 3103, 3114, 3127, 3130, 3142, 3172, 3381, 3501, 3547, 3586
Zero-point energy: 209.4 kcal/mol
Entropy at 298.15 K (vibrations below 60 cm^-1 counted as 60): 572.6 J/(mol K)
Rotational constants (GHz): 0.477, 0.285, 0.209

39
C[C@@H](CC(F)(F)F)[C@@H]1C[C@@H](F)[C@H](N)C[C@@H]1N(C)N C11H21F4N3
C -0.6532 0.4354 0.4955
H 1.4569 1.6276 1.8861
H 1.0499 -1.3296 -0.8783
C 0.1744 -1.7785 -0.4061
N -2.6243 0.3481 -1.5832
H -0.7644 -2.0882 -2.8393
C 0.5417 -2.2510 0.9969
H 1.5863 -3.8933 0.3775
H -1.2727 -0.6738 2.2380
F 2.7633 3.6399 1.7813
H 0.2306 2.8322 1.5163
H -0.0818 -2.6636 -0.9877
H -0.3201 -2.7892 1.4169
N -1.4349 -0.4315 -1.7303
N 1.7473 -3.0674 0.9394
H 1.3191 0.7054 -0.3752
C 0.7849 -1.0697 1.9043
C 0.4908 1.3355 -0.0430
H -1.5500 1.0547 0.5430
C -0.9928 -0.7935 -0.3816
H -2.3776 -2.3043 -2.1130
H -0.3452 1.5460 -2.0191
C 2.1308 3.1783 0.6907
H 1.7151 -0.5775 1.6119
F 1.6937 4.2556 0.0256
C -1.6906 -1.5817 -2.5830
H 1.9871 -3.3861 1.8696
H -0.2280 0.6689 2.6316
H 0.8566 2.7734 -1.6293
F 3.0589 2.5900 -0.0772
H -2.7461 0.8782 -2.4367
C 1.0294 2.2262 1.0845
H -2.1432 -1.2261 -3.5060
C -0.3912 -0.1222 1.9033
H -1.8359 -1.3002 0.1261
H -3.4300 -0.2733 -1.4972
C 0.0347 2.1844 -1.2303
H -0.7577 2.8700 -0.9250
F 0.9883 -1.5491 3.2033